**Computed reaction energies (gas phase, 298.15 K, machine-learned potential, ±0.6 kcal/mol)**

| reaction | type | reaction enthalpy (kcal/mol) | ΔG (kcal/mol) | log10 K |
| --- | --- | --- | --- | --- |
| ClCC1CCCCCN1 + Cl ⇌ CC1CCCCCN1 + ClCl | reverse of the chlorination of a saturated carbon | 29.6 | 29.2 | -21.4 |
| CC1CCCC(Cl)CN1 + Cl ⇌ CC1CCCCCN1 + ClCl | reverse of the chlorination of a saturated carbon | 33.1 | 32.5 | -23.8 |
| CC1CCCC(Cl)CO1 + Cl ⇌ CC1CCCCCO1 + ClCl | reverse of the chlorination of a saturated carbon | 31.6 | 31.2 | -22.9 |
| CC1(Cl)CCCCCO1 + Cl ⇌ CC1CCCCCO1 + ClCl | reverse of the chlorination of a saturated carbon | 37.0 | 36.0 | -26.4 |